Reaction energies, calculated (gas phase, 298.15 K, from a machine-learned potential, ±3 kJ/mol)

reaction,type,ΔH (kJ/mol)
OB(O)CCOC1CC1 + ClCl (chlorine) = OB(O)CC(Cl)OC1CC1 + Cl (hydrogen chloride),chlorination of a saturated carbon,-139
C#CN(O)c1ccco1 + O[N+](=O)[O-] (nitric acid) = C#CN(O)c1cc([N+](=O)[O-])co1 + O (water),nitration of the aromatic ring with nitric acid,-104
C=CCSC#N + O (water) = C=CCSC(N)=O,addition of water to the C≡N bond,-100